## Conformers (computed, isolated molecules, atoms numbered as in the SMILES, hydrogens last, machine-learned potential, ±0.1 kcal/mol)

### O=C(O)CCOS(=O)(=O)O

conformer	shape	relative energy (kcal/mol)
1	O1-C2-O3-H11 -3°; O1-C2-C4-C5 10°; C2-C4-C5-O6 88°; C4-C5-O6-S7 -61°; C5-O6-S7-O8 -166°; hydrogen bond O10-H···O1 1.76 Å	0.00
2	O1-C2-O3-H11 1°; O1-C2-C4-C5 7°; C2-C4-C5-O6 -73°; C4-C5-O6-S7 126°; C5-O6-S7-O8 17°; hydrogen bond O10-H···O1 1.77 Å	0.47
3	O1-C2-O3-H11 1°; O1-C2-C4-C5 -86°; C2-C4-C5-O6 45°; C4-C5-O6-S7 79°; C5-O6-S7-O8 173°; hydrogen bond O10-H···O1 1.78 Å	1.21
4	O1-C2-O3-H11 0°; O1-C2-C4-C5 -23°; C2-C4-C5-O6 -68°; C4-C5-O6-S7 -94°; C5-O6-S7-O8 173°	3.73
5	O1-C2-O3-H11 0°; O1-C2-C4-C5 0°; C2-C4-C5-O6 -180°; C4-C5-O6-S7 -180°; C5-O6-S7-O8 175°	3.99

### O=S(=O)(O)OCBr

conformer	shape	relative energy (kcal/mol)
1	O1-S2-O4-H8 -29°; O1-S2-O5-C6 -173°; S2-O5-C6-Br7 -167°	0.00
2	O1-S2-O4-H8 25°; O1-S2-O5-C6 71°; S2-O5-C6-Br7 -170°	1.51

### O=S(=O)(O)OCC(F)(F)F

conformer	shape	relative energy (kcal/mol)
1	O1-S2-O4-H11 28°; O1-S2-O5-C6 173°; S2-O5-C6-C7 171°; O5-C6-C7-F8 -61°	0.00
2	O1-S2-O4-H11 -172°; O1-S2-O5-C6 151°; S2-O5-C6-C7 92°; O5-C6-C7-F8 56°	0.31
3	O1-S2-O4-H11 -28°; O1-S2-O5-C6 -67°; S2-O5-C6-C7 174°; O5-C6-C7-F8 -61°	1.34
4	O1-S2-O4-H11 33°; O1-S2-O5-C6 30°; S2-O5-C6-C7 92°; O5-C6-C7-F8 -64°	2.80